Relaxed molecules: calculated positions (bohr); atoms in no particular order

atom x y z
H1 -2.928 0.710 -2.765
C2 1.577 0.157 1.703
H3 2.154 -6.369 1.087
H4 2.414 5.063 -0.584
C5 -0.300 -3.545 -0.738
H6 3.476 -2.182 -0.992
C7 -1.234 -6.163 3.098
H8 -2.444 0.441 2.254
H9 -2.223 -2.858 -0.443
C10 -1.293 1.967 -2.711
H11 2.740 1.703 -3.190
C12 1.596 -1.349 -0.768
C13 0.470 5.653 -0.243
C14 0.306 -5.486 1.224
H15 -3.089 -5.321 3.300
H16 -1.499 3.267 -4.298
C17 1.129 0.424 -3.005
H18 -3.243 4.274 -0.005
H19 3.222 1.406 1.730
F20 -0.168 7.338 -2.159
H21 -0.725 2.823 3.761
H22 1.785 -1.123 3.305
H23 -0.693 -7.579 4.464
C24 -1.361 3.453 -0.229
C25 -0.835 1.712 2.023
H26 -0.267 -4.433 -2.607
H27 1.049 -0.665 -4.755
H28 0.385 6.683 1.539

Bonds of each atom but hydrogen, with their lengths:
C2: C12 2.894, H19 2.066, H22 2.061, C25 2.888
C5: H9 2.063, C12 2.901, C14 2.826, H26 2.069
C7: C14 2.518, H15 2.047, H23 2.041
C10: H1 2.063, H16 2.062, C17 2.887, C24 2.894
C12: C2 2.894, C5 2.901, H6 2.068, C17 2.892
C13: H4 2.060, F20 2.630, C24 2.862, H28 2.060
C14: H3 2.053, C5 2.826, C7 2.518
C17: C10 2.887, H11 2.065, C12 2.892, H27 2.063
F20: C13 2.630
C24: C10 2.894, C13 2.862, H18 2.065, C25 2.895
C25: C2 2.888, H8 2.063, H21 2.066, C24 2.895

Double bond: C7=C14

C24 [C@H]: H18, C13, C25 anticlockwise seen from C10

SMILES: C=CC[C@H]1CC[C@H](CF)CC1

Atoms in the order of the SMILES: C7, C14, C5, C12, C17, C10, C24, C13, F20, C25, C2


atom x y z
C1 -0.072 -2.620 -2.468
H2 -0.093 -1.202 -3.956
H3 -5.194 -6.102 -0.173
B4 1.131 -1.719 0.083
C5 3.021 6.014 1.958
H6 0.901 2.615 -2.956
H7 0.783 -4.344 -3.200
H8 -3.899 0.639 -1.464
C9 2.650 1.697 3.130
H10 -6.254 -1.713 -0.394
C11 3.277 4.161 3.782
C12 1.777 1.065 0.706
C13 -2.728 -3.177 -1.547
H14 1.441 -3.258 1.711
C15 2.171 5.506 -0.464
H16 -1.930 -6.695 0.273
H17 3.953 4.656 5.642
H18 2.009 7.024 -1.819
F19 3.624 8.401 2.554
H20 2.836 0.216 4.529
C21 -3.329 -5.891 -1.012
H22 -3.254 -6.991 -2.753
C23 -4.378 -1.315 -1.104
C24 1.559 3.027 -1.065

Bonds of each atom but hydrogen, with their lengths:
C1: H2 2.056, B4 2.961, H7 2.059, C13 2.866
B4: C1 2.961, C12 2.925, H14 2.262
C5: C11 2.613, C15 2.617, F19 2.533
C9: C11 2.625, C12 2.653, H20 2.046
C11: C5 2.613, C9 2.625, H17 2.040
C12: B4 2.925, C9 2.653, C24 2.652
C13: C1 2.866, C21 2.831, C23 2.527
C15: C5 2.617, H18 2.041, C24 2.623
F19: C5 2.533
C21: H3 2.056, C13 2.831, H16 2.063, H22 2.061
C23: H8 2.044, H10 2.045, C13 2.527
C24: H6 2.044, C12 2.652, C15 2.623

Double bond: C13=C23
Aromatic bonds: C5:C11, C5:C15, C9:C11, C9:C12, C12:C24, C15:C24

SMILES: C=C(C)CBc1ccc(F)cc1

Atoms in the order of the SMILES: C23, C13, C21, C1, B4, C12, C9, C11, C5, F19, C15, C24


atom x y z
H1 -1.582 0.979 -5.713
C2 3.705 -1.363 4.992
H3 4.386 7.057 -6.867
C4 1.338 -3.069 5.071
H5 1.826 -5.024 4.638
H6 -2.122 -2.941 -3.305
H7 -3.299 5.528 -5.468
C8 -3.798 -3.150 0.515
C9 -2.234 -1.922 -1.536
C10 -0.973 -3.207 0.694
C11 3.153 -0.894 2.165
H12 -0.719 -0.057 3.217
C13 -2.182 0.847 -1.798
H14 -0.077 -4.993 0.243
H15 4.104 -2.289 0.983
H16 3.482 0.981 1.388
C17 -1.851 2.051 -3.987
H18 3.424 0.349 6.097
H19 0.152 -3.027 6.749
H20 -2.427 1.957 -0.090
C21 0.390 -1.706 2.665
H22 5.513 -2.198 5.495
H23 -4.803 -4.864 0.054
C24 2.626 6.453 -6.120
C25 -1.781 4.879 -4.229
H26 -4.779 -1.891 1.793
C27 0.629 5.771 -5.260
H28 -2.095 5.745 -2.385

Bonds of each atom but hydrogen, with their lengths:
C2: C4 2.919, C11 2.918, H18 2.057, H22 2.054
C4: C2 2.919, H5 2.061, H19 2.055, C21 2.923
C8: C9 2.857, C10 2.831, H23 2.040, H26 2.045
C9: H6 2.045, C8 2.857, C10 2.866, C13 2.782
C10: C8 2.831, C9 2.866, H14 2.048, C21 2.828
C11: C2 2.918, H15 2.061, H16 2.056, C21 2.923
C13: C9 2.782, C17 2.520, H20 2.052
C17: H1 2.050, C13 2.520, C25 2.839
C21: C4 2.923, C10 2.828, C11 2.923, H12 2.062
C24: H3 2.005, C27 2.279
C25: H7 2.064, C17 2.839, C27 2.769, H28 2.061
C27: C24 2.279, C25 2.769

Double bond: C13=C17
Triple bond: C24#C27

C17=C13 E: C25 and C9 on opposite sides

SMILES: C#CC/C=C/[C@@H]1C[C@@H]1C1CCC1

Atoms in the order of the SMILES: C24, C27, C25, C17, C13, C9, C8, C10, C21, C11, C2, C4


atom x y z
H1 3.211 2.549 -4.652
C2 -2.221 -0.697 -4.305
Si3 -2.341 -1.716 0.754
H4 2.714 2.516 5.894
H5 1.627 0.595 8.450
H6 3.888 -0.600 6.243
O7 -0.644 2.142 -7.359
C8 -0.219 1.067 -5.369
H9 2.156 0.495 -2.313
H10 -3.063 -4.155 1.866
C11 2.250 0.611 6.501
C12 0.528 -0.469 2.559
O13 0.152 -0.340 5.060
N14 1.903 1.339 -4.002
O15 -1.433 -2.074 -2.150
H16 -3.885 0.455 -3.894
O17 2.495 0.152 1.559
H18 -2.715 -2.024 -5.794
H19 -4.397 0.156 0.945

Bonds of each atom but hydrogen, with their lengths:
C2: C8 2.873, O15 2.676, H16 2.065, H18 2.055
Si3: H10 2.776, C12 3.612, O15 3.064, H19 2.787
O7: C8 2.301
C8: C2 2.873, O7 2.301, N14 2.539
C11: H4 2.053, H5 2.046, H6 2.053, O13 2.717
C12: Si3 3.612, O13 2.532, O17 2.292
O13: C11 2.717, C12 2.532
N14: H1 1.897, C8 2.539, H9 1.905
O15: C2 2.676, Si3 3.064
O17: C12 2.292

Double bonds: O7=C8, C12=O17

SMILES: COC(=O)[SiH2]OCC(N)=O

Atoms in the order of the SMILES: C11, O13, C12, O17, Si3, O15, C2, C8, N14, O7


atom x y z
H1 0.212 2.835 4.566
O2 -0.232 -1.997 -4.268
O3 0.201 1.256 3.654
H4 -0.273 3.426 -2.579
O5 -0.324 2.181 -3.961
N6 -0.012 -0.263 -0.313
C7 0.137 -2.781 0.720
O8 -0.101 4.005 0.466
C9 0.022 1.843 1.230
F10 2.291 -3.077 2.036
H11 0.075 -4.108 -0.835
F12 -1.799 -3.206 2.310
C13 -0.199 -0.111 -3.025

Bonds of each atom but hydrogen, with their lengths:
O2: C13 2.259
O3: H1 1.823, C9 2.500
O5: H4 1.861, C13 2.479
N6: C7 2.726, C9 2.611, C13 2.723
C7: N6 2.726, F10 2.541, H11 2.045, F12 2.541
O8: C9 2.296
C9: O3 2.500, N6 2.611, O8 2.296
F10: C7 2.541
F12: C7 2.541
C13: O2 2.259, O5 2.479, N6 2.723

Double bonds: O2=C13, O8=C9

SMILES: O=C(O)N(C(=O)O)C(F)F

Atoms in the order of the SMILES: O2, C13, O5, N6, C9, O8, O3, C7, F10, F12


atom x y z
S1 0.811 3.908 0.199
C2 6.968 -6.458 1.516
C3 -3.578 2.746 2.776
H4 -4.330 -0.813 -3.794
H5 -4.867 3.281 -5.616
H6 7.863 -7.781 0.232
H7 0.997 0.482 3.314
H8 -6.057 0.587 4.989
H9 8.357 -5.821 2.894
C10 -2.710 3.748 0.270
H11 3.881 -3.169 3.078
N12 -3.913 2.585 -1.868
C13 6.023 -4.229 0.016
C14 1.706 0.981 1.456
C15 3.373 -0.495 0.262
H16 -1.133 0.045 -3.254
H17 -3.010 -1.104 -0.734
H18 -6.585 0.470 1.526
C19 -3.037 0.041 -2.439
H20 5.438 -7.395 2.526
H21 4.090 -0.074 -1.602
H22 -2.543 3.461 4.393
C23 -5.509 1.170 3.110
O24 6.686 -3.779 -2.132
H25 -1.812 4.383 -4.787
H26 -4.554 6.014 -3.726
H27 -3.167 5.761 0.208
C28 -3.762 4.154 -4.116
N29 4.366 -2.697 1.304

Bonds of each atom but hydrogen, with their lengths:
S1: C10 3.525, C14 3.309
C2: H6 2.049, H9 2.058, C13 2.848, H20 2.059
C3: C10 2.835, H22 2.049, C23 2.515
C10: S1 3.525, C3 2.835, N12 2.715, H27 2.065
N12: C10 2.715, C19 2.751, C28 2.746
C13: C2 2.848, O24 2.293, N29 2.598
C14: S1 3.309, H7 2.050, C15 2.526
C15: C14 2.526, H21 2.041, N29 2.631
C19: H4 2.058, N12 2.751, H16 2.071, H17 2.054
C23: C3 2.515, H8 2.042, H18 2.039
O24: C13 2.293
C28: H5 2.057, N12 2.746, H25 2.075, H26 2.059
N29: H11 1.899, C13 2.598, C15 2.631

Double bonds: C3=C23, C13=O24, C14=C15

C10 [C@@H]: H27, S1, N12 clockwise seen from C3
C14=C15 E: S1 and N29 on opposite sides

SMILES: C=C[C@@H](S/C=C/NC(C)=O)N(C)C

Atoms in the order of the SMILES: C23, C3, C10, S1, C14, C15, N29, C13, C2, O24, N12, C19, C28


atom x y z
O1 0.955 1.247 3.163
H2 0.256 2.451 4.349
C3 2.817 -1.751 -2.685
C4 -2.293 3.673 1.196
C5 -1.231 -0.638 -0.328
H6 -2.420 -1.826 2.898
H7 -2.151 -0.158 -2.115
H8 4.083 -3.303 -3.149
O9 -2.677 4.656 3.218
C10 0.812 -2.604 -0.807
O11 -3.163 -1.600 1.253
H12 3.965 -0.221 -1.928
H13 -3.449 4.121 -0.474
H14 1.687 -3.082 0.998
H15 1.961 -1.097 -4.445
H16 1.174 2.642 -0.482
C17 -0.188 1.788 0.831
H18 -0.139 -4.296 -1.495

Bonds of each atom but hydrogen, with their lengths:
O1: H2 1.829, C17 2.653
C3: H8 2.056, C10 2.877, H12 2.057, H15 2.064
C4: O9 2.281, H13 2.080, C17 2.849
C5: H7 2.066, C10 2.875, O11 2.675, C17 2.884
O9: C4 2.281
C10: C3 2.877, C5 2.875, H14 2.062, H18 2.059
O11: C5 2.675, H6 1.819
C17: O1 2.653, C4 2.849, C5 2.884, H16 2.076

Double bond: C4=O9

C5 [C@@H]: H7, O11, C17 clockwise seen from C10
C17 [C@H]: H16, O1, C4 anticlockwise seen from C5

SMILES: CC[C@@H](O)[C@H](O)C=O

Atoms in the order of the SMILES: C3, C10, C5, O11, C17, O1, C4, O9


atom x y z
S1 -1.421 1.997 -3.605
C2 2.317 2.010 4.121
F3 4.780 2.113 4.685
C4 3.064 2.238 -0.235
H5 2.485 4.208 -0.259
H6 5.112 2.069 -0.083
F7 1.167 0.631 5.852
O8 1.884 0.959 1.857
H9 -3.909 -3.256 -4.479
C10 -1.911 -4.662 -1.353
C11 -3.305 -0.211 -1.720
H12 -5.219 0.533 -1.925
H13 -2.732 -0.042 0.246
H14 -1.757 -6.561 -2.084
C15 -3.102 -2.856 -2.642
F16 1.441 4.375 4.278
S17 2.160 0.722 -3.112
H18 -1.060 -4.272 0.465

Bonds of each atom but hydrogen, with their lengths:
S1: C11 3.461, S17 3.833
C2: F3 2.529, F7 2.494, O8 2.533, F16 2.527
F3: C2 2.529
C4: H5 2.053, H6 2.061, O8 2.721, S17 3.375
F7: C2 2.494
O8: C2 2.533, C4 2.721
C10: H14 2.041, C15 2.518, H18 2.045
C11: S1 3.461, H12 2.064, H13 2.055, C15 2.808
C15: H9 2.046, C10 2.518, C11 2.808
F16: C2 2.527
S17: S1 3.833, C4 3.375

Double bond: C10=C15

SMILES: C=CCSSCOC(F)(F)F

Atoms in the order of the SMILES: C10, C15, C11, S1, S17, C4, O8, C2, F3, F16, F7